Conformers (computed, isolated molecules, atoms numbered as in the SMILES, hydrogens last, machine-learned potential, ±0.1 kcal/mol):

O=C(Nc1cc(/C=N/O)ccn1)c1ccccc1

| conformer | shape | energy above the lowest (kcal/mol) |
| --- | --- | --- |
| 1 | O1-C2-N3-C4 1°; C2-N3-C4-C5 6°; C5-C6-C7-N8 179°; C7-N8-O9-H22 179°; O1-C2-C13-C14 -154° | 0.00 |
| 2 | O1-C2-N3-C4 -2°; C2-N3-C4-C5 -4°; C5-C6-C7-N8 1°; C7-N8-O9-H22 -180°; O1-C2-C13-C14 -24° | 0.83 |
| 3 | O1-C2-N3-C4 -158°; C2-N3-C4-C5 18°; C5-C6-C7-N8 179°; C7-N8-O9-H22 180°; O1-C2-C13-C14 -136° | 5.40 |

O=C(Nc1cc(/C=N\O)ccn1)c1ccccc1

| conformer | shape | energy above the lowest (kcal/mol) |
| --- | --- | --- |
| 1 | O1-C2-N3-C4 -1°; C2-N3-C4-C5 -4°; C5-C6-C7-N8 -178°; C7-N8-O9-H22 180°; O1-C2-C13-C14 -23° | 0.00 |
| 2 | O1-C2-N3-C4 3°; C2-N3-C4-C5 0°; C5-C6-C7-N8 -1°; C7-N8-O9-H22 180°; O1-C2-C13-C14 -158° | 0.81 |

CC[C@](C/C=C/N)([C@@H](C)[C@H]1CCOC1)[C@]1(S)[C@@H](CNCN)O[C@H]1F

| conformer | shape | energy above the lowest (kcal/mol) |
| --- | --- | --- |
| 1 | C1-C2-C3-C4 65°; C2-C3-C4-C5 52°; C3-C4-C5-C6 112°; C5-C6-N7-H34 147°; C2-C3-C8-C9 170° | 0.00 |
| 2 | C1-C2-C3-C4 57°; C2-C3-C4-C5 64°; C3-C4-C5-C6 -112°; C5-C6-N7-H34 -18°; C2-C3-C8-C9 -26° | 2.01 |
| 3 | C1-C2-C3-C4 -80°; C2-C3-C4-C5 60°; C3-C4-C5-C6 -104°; C5-C6-N7-H34 148°; C2-C3-C8-C9 58° | 2.93 |
| 4 | C1-C2-C3-C4 -178°; C2-C3-C4-C5 -37°; C3-C4-C5-C6 -122°; C5-C6-N7-H34 -18°; C2-C3-C8-C9 -84° | 4.07 |
| 5 | C1-C2-C3-C4 176°; C2-C3-C4-C5 61°; C3-C4-C5-C6 124°; C5-C6-N7-H34 17°; C2-C3-C8-C9 49° | 5.74 |

CC[C@](C/C=C/N)([C@@H](C)[C@H]1CCOC1)[C@]1(S)[C@@H](F)O[C@@H]1CNCN

| conformer | shape | energy above the lowest (kcal/mol) |
| --- | --- | --- |
| 1 | C1-C2-C3-C4 -50°; C2-C3-C4-C5 -51°; C3-C4-C5-C6 -129°; C5-C6-N7-H34 149°; C2-C3-C8-C9 51°; hydrogen bond N24-H···O13 2.06 Å | 0.00 |
| 2 | C1-C2-C3-C4 29°; C2-C3-C4-C5 -175°; C3-C4-C5-C6 -127°; C5-C6-N7-H34 -17°; C2-C3-C8-C9 -66° | 1.45 |
| 3 | C1-C2-C3-C4 64°; C2-C3-C4-C5 66°; C3-C4-C5-C6 -109°; C5-C6-N7-H34 -19°; C2-C3-C8-C9 -40° | 1.52 |
| 4 | C1-C2-C3-C4 60°; C2-C3-C4-C5 64°; C3-C4-C5-C6 -106°; C5-C6-N7-H34 21°; C2-C3-C8-C9 -23°; hydrogen bond N24-H···O19 2.11 Å | 3.99 |
| 5 | C1-C2-C3-C4 56°; C2-C3-C4-C5 61°; C3-C4-C5-C6 -103°; C5-C6-N7-H34 19°; C2-C3-C8-C9 -19°; hydrogen bond N24-H···O19 2.14 Å | 7.29 |

COC(=O)CC(=O)NCOC(C)=O

| conformer | shape | energy above the lowest (kcal/mol) |
| --- | --- | --- |
| 1 | C1-O2-C3-O4 1°; O2-C3-C5-C6 -141°; C3-C5-C6-O7 155°; C5-C6-N8-C9 -176°; C6-N8-C9-O10 94°; hydrogen bond N8-H···O4 2.00 Å | 0.00 |
| 2 | C1-O2-C3-O4 0°; O2-C3-C5-C6 163°; C3-C5-C6-O7 -101°; C5-C6-N8-C9 -160°; C6-N8-C9-O10 78° | 0.84 |
| 3 | C1-O2-C3-O4 1°; O2-C3-C5-C6 -142°; C3-C5-C6-O7 149°; C5-C6-N8-C9 177°; C6-N8-C9-O10 -84°; hydrogen bond N8-H···O4 1.98 Å | 1.52 |
| 4 | C1-O2-C3-O4 -1°; O2-C3-C5-C6 147°; C3-C5-C6-O7 -151°; C5-C6-N8-C9 -178°; C6-N8-C9-O10 84°; hydrogen bond N8-H···O4 1.97 Å | 1.54 |
| 5 | C1-O2-C3-O4 -1°; O2-C3-C5-C6 169°; C3-C5-C6-O7 -175°; C5-C6-N8-C9 176°; C6-N8-C9-O10 -86°; hydrogen bond N8-H···O4 1.92 Å | 1.84 |

C(=C/[C@H]1C[C@H]2CCCCCC[C@@H]2CN1)/[C@H]1CCCNCN1

| conformer | shape | energy above the lowest (kcal/mol) |
| --- | --- | --- |
| 1 | C1-C2-C3-C4 106°; C2-C1-C15-C16 162°; C2 on C3 equatorial; C6 on C5 equatorial; C11 on C12 equatorial | 0.00 |
| 2 | C1-C2-C3-C4 79°; C2-C1-C15-C16 131°; C2 on C3 equatorial; C6 on C5 equatorial; C11 on C12 equatorial | 0.22 |
| 3 | C1-C2-C3-C4 168°; C2-C1-C15-C16 111°; C2 on C3 equatorial; C6 on C5 equatorial; C11 on C12 equatorial | 0.43 |
| 4 | C1-C2-C3-C4 -45°; C2-C1-C15-C16 169°; C2 on C3 equatorial; C6 on C5 equatorial; C11 on C12 equatorial | 2.08 |